**Acidities of CCCC(Br)CCO (computed, gas phase, 298.15 K, from a machine-learned potential, ±0.5 kcal/mol)**

ion formed: atom | deprotonation enthalpy (kcal/mol)
CCCC(Br)CC[O-]: O | 366.9